## Reaction thermochemistry (computed, isolated molecules, 298.15 K, machine-learned potential, ±0.03 eV)

reaction: type | heat of reaction (eV) | Gibbs energy of reaction (eV)
- O=C(CCl)C(=O)Cc1ccncc1 + methylamine, CN = CN=C(CCl)C(=O)Cc1ccncc1 + water, O: imine formation with methylamine | -0.261 | -0.208